Tautomeric equilibria (computed, isolated molecules, 298.15 K, ±2 kJ/mol)

tautomer A                   tautomer B                     ΔH (A to B) (kJ/mol)  ΔG (A to B) (kJ/mol)
C=NC(=O)CN(C)C               C=NC(O)=CN(C)C                 28.3                  30.9
CSC(O)CC(=O)CN(C)C           CSC(O)C=C(O)CN(C)C             34.8                  33.5
CSC(O)CC(=O)CN(C)C           CSC(O)CC(O)=CN(C)C             34.7                  31.4
COC(=O)c1c[nH]c(C(C)C)n1     COC(=O)C1C=NC(C(C)C)=N1        79.9                  79.7
COC(=O)c1c[nH]c(C(C)C)n1     COC(O)=C1C=NC(C(C)C)=N1        95.5                  96.9
COC(=O)c1c[nH]c(C(C)C)n1     COC(=O)c1cnc(C(C)C)[nH]1       -12.5                 -12.1
COC(=O)c1c[nH]c(C(C)C)n1     COC(O)=c1cnc(=C(C)C)[nH]1      185.2                 180.5
NC(Cc1ccccc1)C(=O)OCO        NC(Cc1ccccc1)=C(O)OCO          93.3                  92.4
NC(Cc1ccccc1)C(=O)OCO        NC(=Cc1ccccc1)C(O)OCO          80.7                  80.7
NC(Cc1ccccc1)C(=O)OCO        N=C(Cc1ccccc1)C(O)OCO          85.0                  84.4
C#Cc1ccc2ccc(C(C)=O)nc2c1    C#Cc1ccc2ccc(C(=C)O)nc2c1      32.0                  35.4
CS(=O)(=O)C1CC(C(N)=O)OC1=O  CS(=O)(=O)C1=C(O)OC(C(=N)O)C1  113.0                 116.0
CS(=O)(=O)C1CC(C(N)=O)OC1=O  CS(=O)(=O)C1CC(=C(N)O)OC1=O    105.3                 105.6
CS(=O)(=O)C1CC(C(N)=O)OC1=O  CS(=O)(=O)C1=C(O)OC(=C(N)O)C1  165.6                 164.2
CS(=O)(=O)C1CC(C(N)=O)OC1=O  CS(=O)(=O)C1=C(O)OC(C(N)=O)C1  58.8                  60.8
CC(=O)Oc1ccc2cc(C=O)oc2c1    C=C(O)Oc1ccc2cc(C=O)oc2c1      102.2                 104.1
N#CCC(N)C(=O)NCCCl           N#CCC(N)=C(O)NCCCl             112.3                 113.1
N#CCC(N)C(=O)NCCCl           N#CC=C(N)C(O)NCCCl             87.4                  87.9
N#CCC(N)C(=O)NCCCl           N#CCC(=N)C(O)NCCCl             103.2                 104.6
N#CCC(N)C(=O)NCCCl           N#CCC(N)C(O)=NCCCl             64.9                  65.8